# Reaction energies (calculated, isolated molecules, 298.15 K, machine-learned potential, ±4 kJ/mol)

reaction: type | ΔH (kJ/mol)
- N#Cc1nc2ccc(C(F)(F)F)cc2[nH]1 + chlorine, ClCl ⇌ N#Cc1nc2ccc(C(F)(F)F)c(Cl)c2[nH]1 + hydrogen chloride, Cl: chlorination of the aromatic ring | -107.8
- N#Cc1nc2ccc(C(N)=O)cc2[nH]1 + chlorine, ClCl ⇌ N#Cc1nc2ccc(C(N)=O)c(Cl)c2[nH]1 + hydrogen chloride, Cl: chlorination of the aromatic ring | -108.0
- N#Cc1nc2ccc(CN)cc2[nH]1 + methane, C ⇌ methylamine, CN + Cc1ccc2nc(C#N)[nH]c2c1: exchange of groups with methane | 18.5
- N#Cc1nc2ccc(F)cc2[nH]1 + nitric acid, O[N+](=O)[O-] ⇌ N#Cc1nc2cc([N+](=O)[O-])c(F)cc2[nH]1 + water, O: nitration of the aromatic ring with nitric acid | -90.5